# Proton affinities (calculated, gas phase, 298.15 K, from a machine-learned potential, ±2 kJ/mol)

## CC(C)(C)C1COC(C(F)F)O1

ion formed: atom | proton affinity (kJ/mol)
CC(C)(C)C1COC(C(F)F)[OH+]1: O | 798.6
CC(C)(C)C1C[OH+]C(C(F)F)O1: O | 792.2

## O=C1NC(CCl)C1C1CCC1

[OH+]=C1NC(CCl)C1C1CCC1: O | 872.5